Bond lengths and angles, calculated (isolated molecules, atoms numbered as in the SMILES, hydrogens last):

C=C[C@@H](C#N)C[C@@H](C=C)C(=C)C

bond: length (Å)
- C1=C2: 1.330
- C2-C3: 1.506
- C3-C4: 1.466
- C4#N5: 1.156
- C3-C6: 1.537
- C6-C7: 1.534
- C7-C8: 1.509
- C8=C9: 1.332
- C7-C10: 1.510
- C10=C11: 1.335
- C10-C12: 1.503

angle: value (degrees)
- C1-C2-C3: 125.8
- C2-C3-C4: 111.8
- C2-C3-C6: 111.2
- C4-C3-C6: 110.0
- C3-C4-N5: 178.5
- C3-C6-C7: 113.3
- C6-C7-C8: 109.5
- C6-C7-C10: 111.9
- C8-C7-C10: 113.2
- C7-C8-C9: 125.8
- C7-C10-C11: 120.7
- C7-C10-C12: 117.6
- C11-C10-C12: 121.7

CC(=O)NCSCCF

bond: length (Å)
- C1-C2: 1.507
- C2=O3: 1.218
- C2-N4: 1.366
- N4-C5: 1.436
- C5-S6: 1.815
- S6-C7: 1.804
- C7-C8: 1.511
- C8-F9: 1.390

angle: value (degrees)
- C1-C2-O3: 122.6
- C1-C2-N4: 115.2
- O3-C2-N4: 122.3
- C2-N4-C5: 121.4
- N4-C5-S6: 114.4
- C5-S6-C7: 101.0
- S6-C7-C8: 112.8
- C7-C8-F9: 108.5

CS(=O)(=O)C[C@@H](C=O)CC(=O)O

bond: length (Å)
- C1-S2: 1.764
- S2=O3: 1.435
- S2=O4: 1.435
- S2-C5: 1.778
- C5-C6: 1.530
- C6-C7: 1.516
- C7=O8: 1.203
- C6-C9: 1.521
- C9-C10: 1.504
- C10=O11: 1.206
- C10-O12: 1.343

angle: value (degrees)
- C1-S2-O3: 108.1
- C1-S2-O4: 108.3
- C1-S2-C5: 103.2
- O3-S2-O4: 119.6
- O3-S2-C5: 108.7
- O4-S2-C5: 107.7
- S2-C5-C6: 110.5
- C5-C6-C7: 110.0
- C5-C6-C9: 115.4
- C7-C6-C9: 111.1
- C6-C7-O8: 123.7
- C6-C9-C10: 112.9
- C9-C10-O11: 126.0
- C9-C10-O12: 111.3

Sc1nnns1

bond: length (Å)
- S1-C2: 1.735
- C2:N3: 1.313
- N3:N4: 1.355
- N4:N5: 1.272
- N5:S6: 1.690
- S6:C2: 1.701

angle: value (degrees)
- S1-C2-N3: 124.0
- S1-C2-S6: 124.1
- N3-C2-S6: 111.9
- C2-N3-N4: 110.9
- N3-N4-N5: 116.6
- N4-N5-S6: 110.8
- N5-S6-C2: 89.8

N#CC(N)(N)CCc1ccccc1

bond: length (Å)
- N1#C2: 1.157
- C2-C3: 1.493
- C3-N4: 1.448
- C3-N5: 1.455
- C3-C6: 1.540
- C6-C7: 1.534
- C7-C8: 1.506
- C8:C9: 1.396
- C9:C10: 1.389
- C10:C11: 1.392
- C11:C12: 1.389
- C12:C13: 1.393
- C13:C8: 1.395

angle: value (degrees)
- N1-C2-C3: 176.9
- C2-C3-N4: 112.7
- C2-C3-N5: 106.7
- C2-C3-C6: 108.4
- N4-C3-N5: 105.2
- N4-C3-C6: 110.3
- N5-C3-C6: 113.6
- C3-C6-C7: 117.1
- C6-C7-C8: 114.9
- C7-C8-C9: 120.5
- C7-C8-C13: 120.8
- C9-C8-C13: 118.7
- C8-C9-C10: 120.8
- C9-C10-C11: 120.1

NC(=O)c1cccc(NC(=O)CS)c1

bond: length (Å)
- N1-C2: 1.361
- C2=O3: 1.217
- C2-C4: 1.499
- C4:C5: 1.391
- C5:C6: 1.389
- C6:C7: 1.387
- C7:C8: 1.396
- C8-N9: 1.406
- N9-C10: 1.356
- C10=O11: 1.218
- C10-C12: 1.525
- C12-S13: 1.809
- C8:C14: 1.394
- C14:C4: 1.394

angle: value (degrees)
- N1-C2-O3: 122.1
- N1-C2-C4: 116.3
- O3-C2-C4: 121.6
- C2-C4-C5: 117.3
- C2-C4-C14: 122.0
- C5-C4-C14: 120.7
- C4-C5-C6: 119.5
- C5-C6-C7: 120.3
- C6-C7-C8: 120.2
- C7-C8-N9: 117.3
- C7-C8-C14: 119.9
- N9-C8-C14: 122.8
- C8-N9-C10: 128.1
- N9-C10-O11: 125.5